# Calculated tautomers (gas phase, 298.15 K, ±0.5 kcal/mol)

| tautomer A | tautomer B | ΔH (A to B) (kcal/mol) | ΔG (A to B) (kcal/mol) | B at equilibrium (%) |
| --- | --- | --- | --- | --- |
| O=C(O)CNCO | OCNC=C(O)O | 22.5 | 22.1 | <1 |
| COc1ccc(CC(=O)OC(C)=O)cc1 | COc1ccc(C=C(O)OC(C)=O)cc1 | 14.4 | 14.4 | <1 |
| COc1ccc(CC(=O)OC(C)=O)cc1 | C=C(O)OC(=O)Cc1ccc(OC)cc1 | 19.2 | 19.9 | <1 |
| COc1ccc(CC(=O)OC(C)=O)cc1 | C=C(O)OC(O)=Cc1ccc(OC)cc1 | 40.7 | 41.2 | <1 |
| Cc1n[nH]c(C)n1 | C=C1NN=C(C)N1 | 27.8 | 28.5 | <1 |
| Cc1n[nH]c(C)n1 | C=C1N=C(C)NN1 | 34.1 | 34.9 | <1 |
| Cc1n[nH]c(C)n1 | Cc1nnc(C)[nH]1 | 5.6 | 6.4 | <1 |
| Oc1ccncc1C(F)(F)F | O=C1C=CN=CC1C(F)(F)F | 21.5 | 20.8 | <1 |
| Oc1ccncc1C(F)(F)F | O=c1cc[nH]cc1C(F)(F)F | 2.2 | 1.9 | 4 |